Calculated tautomers (isolated molecules, 298.15 K, ±0.5 kcal/mol):

tautomer A: tautomer B, ΔH (A to B) (kcal/mol), ΔG (A to B) (kcal/mol)
CC(O)=C1N=CC(C(F)(F)F)=N1: CC(=O)c1nc(C(F)(F)F)c[nH]1, -16.7, -17.3
CC(=O)C1N=CC(C(F)(F)F)=N1: CC(=O)c1nc(C(F)(F)F)c[nH]1, -28.3, -28.1
C=C(O)c1ncc(C(F)(F)F)[nH]1: CC(=O)c1nc(C(F)(F)F)c[nH]1, -14.4, -15.1
C=C(O)C1N=CC(C(F)(F)F)=N1: CC(=O)c1nc(C(F)(F)F)c[nH]1, -38.1, -38.8
CCCC(O)=CF: CCCC(=O)CF, -9.3, -10.0
CCC=C(O)CF: CCCC(=O)CF, -9.6, -10.0
CC(C)(C)CCCC=C(O)OO: CC(C)(C)CCCCC(=O)OO, -27.9, -27.4